A distorted molecule: calculated positions (Å) and forces (kcal/mol/Å, ±0.2); atoms in the order of the SMILES, hydrogens last

C#CCC[C@@H](F)C#C

Energy above the relaxed shape: 5.7 kcal/mol

atom,x (Å),y (Å),z (Å),Fx (kcal/mol/Å),Fy (kcal/mol/Å),Fz (kcal/mol/Å)
C1,-1.610,0.032,-2.415,55.5,-20.8,39.2
C2,-0.634,-0.333,-1.749,-62.4,22.0,-38.9
C3,0.466,-0.802,-0.922,2.6,-5.4,-21.7
C4,0.079,-1.050,0.493,-15.9,0.0,30.8
C5,-0.411,0.232,1.184,-36.2,-19.0,-0.4
F6,-0.834,-0.123,2.492,2.4,4.0,-17.9
C7,0.607,1.234,1.299,75.0,71.6,-1.4
C8,1.525,2.075,1.316,-80.9,-74.3,-1.7
H9,-2.451,0.345,-2.974,-2.9,1.7,-3.3
H10,0.852,-1.699,-1.386,2.5,-8.5,0.7
H11,1.259,-0.089,-0.982,14.6,13.9,1.4
H12,0.903,-1.444,1.093,0.2,0.5,-5.2
H13,-0.750,-1.768,0.542,4.7,3.5,0.4
H14,-1.317,0.619,0.626,22.5,-6.5,16.8
H15,2.259,2.806,1.364,18.3,17.4,1.2